## Reaction enthalpies from bond strengths, calculated (gas phase, 298.15 K, bond dissociation enthalpies in kJ/mol, machine-learned potential, ±2 kJ/mol)

Nc1ccc(C2C=CC3=CC=CC32)cc1 + chloromethane (CCl) -> Cc1ccc(N)cc1 + ClC1C=CC2=CC=CC21: ΔH -2 kJ/mol
  broken: C-C in Nc1ccc(C2C=CC3=CC=CC32)cc1 355, C-Cl in chloromethane (CCl) 350
  formed: C-C in Cc1ccc(N)cc1 433, C-Cl in ClC1C=CC2=CC=CC21 274

CC(=O)Oc1cncc(C=O)c1 + hydrogen chloride (Cl) -> acetyl chloride (CC(=O)Cl) + O=Cc1cncc(O)c1: ΔH 28 kJ/mol
  broken: C-O in CC(=O)Oc1cncc(C=O)c1 327, Cl-H in hydrogen chloride (Cl) 431
  formed: C-Cl in acetyl chloride (CC(=O)Cl) 352, O-H in O=Cc1cncc(O)c1 378

Brc1ccc2nc(C3CC3)[nH]c2c1 + hydrogen chloride (Cl) -> Clc1nc2ccc(Br)cc2[nH]1 + cyclopropane (C1CC1): ΔH 66 kJ/mol
  broken: C-C in Brc1ccc2nc(C3CC3)[nH]c2c1 503, Cl-H in hydrogen chloride (Cl) 431
  formed: C-Cl in Clc1nc2ccc(Br)cc2[nH]1 413, C-H in cyclopropane (C1CC1) 455